Calculated bond dissociation enthalpy by substituent (gas phase, 298.15 K, ±2 kJ/mol)

substituent: molecule | product | bond dissociation enthalpy (kJ/mol)
- 4-chlorophenyl: NC(=O)C[SiH2]c1ccc(Cl)cc1 | NC(=O)C[SiH]c1ccc(Cl)cc1 + [H] | 383.4
- methoxycarbonyl: COC(=O)[SiH2]CC(N)=O | COC(=O)[SiH]CC(N)=O + [H] | 382.1
- bromo: NC(=O)C[SiH2]Br | NC(=O)C[SiH]Br + [H] | 384.2
- 2-furyl: NC(=O)C[SiH2]c1ccco1 | NC(=O)C[SiH]c1ccco1 + [H] | 381.3
- 4-methoxyphenyl: COc1ccc([SiH2]CC(N)=O)cc1 | COc1ccc([SiH]CC(N)=O)cc1 + [H] | 383.1

- isopropyl: CC(C)CNC(=O)c1cccc(S)c1 | CC(C)C[NH] + O=[C]c1cccc(S)c1 | 404.8
- fluoro: O=C(NCF)c1cccc(S)c1 | O=[C]c1cccc(S)c1 + [NH]CF | 389.2
- phenyl: O=C(NCc1ccccc1)c1cccc(S)c1 | O=[C]c1cccc(S)c1 + [NH]Cc1ccccc1 | 406.3
- cyclopropyl: O=C(NCC1CC1)c1cccc(S)c1 | O=[C]c1cccc(S)c1 + [NH]CC1CC1 | 404.2
- acetamido: CC(=O)NCNC(=O)c1cccc(S)c1 | CC(=O)NC[NH] + O=[C]c1cccc(S)c1 | 416.1

- phenyl: CC(=O)NCNc1cccc(-c2ccccc2)c1 | CC(=O)NCNc1c[c]cc(-c2ccccc2)c1 + [H] | 465.5
- methoxy: COc1cccc(NCNC(C)=O)c1 | COc1c[c]cc(NCNC(C)=O)c1 + [H] | 470.0
- mercapto: CC(=O)NCNc1cccc(S)c1 | CC(=O)NCNc1c[c]cc(S)c1 + [H] | 470.4
- amino: CC(=O)NCNc1cccc(N)c1 | CC(=O)NCNc1c[c]cc(N)c1 + [H] | 469.6
- trifluoromethyl: CC(=O)NCNc1cccc(C(F)(F)F)c1 | CC(=O)NCNc1c[c]cc(C(F)(F)F)c1 + [H] | 473.2